Bonds broken and formed, calculated (isolated molecules, 298.15 K, bond dissociation enthalpies in kJ/mol, machine-learned potential, ±1.8 kJ/mol)

cyclobutane, C1CCC1 + chloromethane, CCl → methane, C + chlorocyclobutane, ClC1CCC1: ΔH -35.7 kJ/mol
  broken: H-C in cyclobutane, C1CCC1 417.6, C-Cl in chloromethane, CCl 349.7
  formed: H-C in methane, C 438.0, C-Cl in chlorocyclobutane, ClC1CCC1 365.0